Conformers, calculated (gas phase, atoms numbered as in the SMILES, hydrogens last, machine-learned potential, ±0.004 eV):

**C=C[C@@H](OC/C=C/F)c1ccc(C)cc1**

conformer: shape | ΔE (eV)
- 1: C1-C2-C3-O4 -2°; C2-C3-O4-C5 -177°; C3-O4-C5-C6 65°; O4-C5-C6-C7 -119°; C2-C3-C9-C10 111° | 0.000
- 2: C1-C2-C3-O4 -2°; C2-C3-O4-C5 -172°; C3-O4-C5-C6 174°; O4-C5-C6-C7 117°; C2-C3-C9-C10 -69° | 0.030
- 3: C1-C2-C3-O4 123°; C2-C3-O4-C5 -66°; C3-O4-C5-C6 -68°; O4-C5-C6-C7 120°; C2-C3-C9-C10 -99° | 0.034
- 4: C1-C2-C3-O4 2°; C2-C3-O4-C5 -168°; C3-O4-C5-C6 -174°; O4-C5-C6-C7 3°; C2-C3-C9-C10 106° | 0.043
- 5: C1-C2-C3-O4 1°; C2-C3-O4-C5 -164°; C3-O4-C5-C6 82°; O4-C5-C6-C7 9°; C2-C3-C9-C10 107° | 0.055

**C=C[C@@H](OC/C=C\F)c1ccc(C)cc1**

- 1: C1-C2-C3-O4 124°; C2-C3-O4-C5 -171°; C3-O4-C5-C6 73°; O4-C5-C6-C7 -117°; C2-C3-C9-C10 106° | 0.000
- 2: C1-C2-C3-O4 125°; C2-C3-O4-C5 -170°; C3-O4-C5-C6 178°; O4-C5-C6-C7 128°; C2-C3-C9-C10 97° | 0.022
- 3: C1-C2-C3-O4 122°; C2-C3-O4-C5 -68°; C3-O4-C5-C6 -174°; O4-C5-C6-C7 -129°; C2-C3-C9-C10 72° | 0.026
- 4: C1-C2-C3-O4 125°; C2-C3-O4-C5 -169°; C3-O4-C5-C6 -176°; O4-C5-C6-C7 -129°; C2-C3-C9-C10 100° | 0.027
- 5: C1-C2-C3-O4 121°; C2-C3-O4-C5 -68°; C3-O4-C5-C6 -178°; O4-C5-C6-C7 132°; C2-C3-C9-C10 80° | 0.035